Geometry, calculated (gas phase, Å, at the energy minimum)

24
C11H12O
H -2.985 -0.553 1.641
C -0.585 -0.085 -0.134
H 0.085 -0.228 -2.715
C 2.116 -0.295 -2.043
H 0.929 1.320 -2.795
C 0.540 2.032 -0.258
H 2.514 -0.533 -3.028
C 0.778 0.427 -2.186
C 0.214 0.809 -0.846
H -0.842 -1.039 -0.578
C -1.941 -0.743 1.902
C -1.642 -2.149 1.637
C -1.050 0.219 1.144
C 0.076 2.349 1.012
H -1.849 -0.553 2.971
O 1.999 -1.531 -1.365
H 0.333 3.298 1.460
H -1.151 -4.317 1.193
C -1.381 -3.301 1.398
H -1.069 1.691 2.705
H 2.832 0.360 -1.536
C -0.715 1.444 1.713
H 1.161 2.736 -0.798
H 1.636 -1.358 -0.492

Structure: C#CCc1cccc(CCO)c1

52
C16H31NO2SSi
H -1.165 0.366 -1.524
C -2.245 2.141 -0.923
H 1.043 1.148 3.936
H -2.046 3.020 -0.302
S -0.389 0.902 0.636
O 0.591 3.088 -3.870
H 0.674 -1.903 -2.002
H -2.021 -1.841 3.968
C -2.770 2.595 -2.288
H 0.231 3.072 -1.302
C 0.461 -0.684 0.310
C -0.501 2.482 -3.200
H 2.487 3.226 -3.104
H -0.581 -3.111 -1.763
C 1.164 -2.123 4.472
C 1.791 2.445 -3.410
C -1.721 3.360 -3.101
H 2.185 -1.758 4.599
H 1.762 -3.988 -1.496
N -0.440 -1.647 -0.289
H 2.603 -2.674 2.083
C 1.227 -3.496 -0.683
C 1.183 -1.127 1.598
H 1.262 0.507 -2.574
H -2.086 -1.240 2.311
H -3.085 1.715 -2.856
H -1.443 -2.857 2.656
H 0.731 -4.270 -0.085
H 2.136 1.544 -1.436
H 2.026 -0.438 1.725
H -3.003 1.552 -0.406
H 1.218 -3.174 4.184
C 1.396 1.536 -2.233
C 0.053 2.129 -1.831
H 0.674 -2.073 5.446
H -2.106 3.611 -4.090
H 1.003 -3.299 1.703
C 0.080 0.638 3.959
H -0.779 1.549 -3.718
C -0.954 1.321 -1.035
H -1.450 4.293 -2.601
H 2.238 1.883 -4.231
H -0.987 -2.141 0.403
C 1.748 -2.546 1.420
H 1.222 -0.483 -0.443
H -3.658 3.211 -2.148
C 0.193 -2.535 -1.252
O 2.202 -2.844 0.108
H -0.639 1.256 3.425
Si 0.211 -1.080 3.239
C -1.491 -1.826 3.013
H -0.234 0.567 5.003

Structure: C[Si](C)(C)[C@H]1COCCN[C@H]1S[C@H]1CCC[C@H]2OCC[C@@H]21

52
C16H31NO2SSi
C -2.578 -0.571 -3.328
O -3.378 0.373 -4.014
H 3.294 -0.785 3.026
H 3.521 2.510 0.212
H 2.891 -0.170 0.741
C -0.357 -1.977 2.321
H -0.442 -1.231 4.351
H -0.888 0.703 -3.380
H -1.339 -1.103 -4.979
H -3.188 -1.087 -2.568
S 0.487 0.432 -0.789
C -0.052 -1.686 -2.513
C 0.285 -1.696 3.685
H -2.867 1.049 -1.099
C 2.313 -1.013 2.610
C -1.064 -2.495 -3.333
H -1.371 -2.340 2.509
C 0.814 -0.650 0.636
H 0.517 -2.356 -1.866
O 1.371 -0.792 3.651
H -0.449 2.233 1.727
C -0.719 -0.587 -1.679
C 2.556 2.838 0.603
H 0.169 -2.787 1.815
C -3.521 1.501 -3.137
H 1.853 2.871 -0.227
C -2.436 1.377 -2.046
H 0.322 3.304 2.893
C 0.274 2.270 2.544
H -2.700 -2.199 -4.732
H -3.401 2.398 -3.742
H -1.913 2.314 -1.871
H 2.682 3.854 0.982
H 2.864 1.318 4.272
H -1.706 -3.062 -2.653
H 1.086 -1.631 0.235
C 2.026 -0.104 1.414
H -0.687 -0.002 1.856
C -1.943 -1.606 -4.219
H 0.667 -1.209 -3.185
H -1.365 -1.020 -0.911
C -1.544 0.279 -2.611
H 3.228 2.953 3.709
N -0.410 -0.858 1.394
Si 1.973 1.721 1.986
H 0.591 -2.648 4.135
C 3.174 1.905 3.408
H 2.320 -2.070 2.320
H -4.525 1.503 -2.708
H -0.086 1.657 3.372
H 4.182 1.596 3.125
H -0.532 -3.225 -3.944

Structure: C[Si](C)(C)[C@H]1COCCN[C@H]1S[C@@H]1CCC[C@@H]2OCC[C@@H]12

20
C7H10FNO
H -3.949 -1.646 0.860
N 0.296 -0.263 0.340
H -3.185 -1.516 -0.819
H 3.400 2.513 -1.542
C -3.089 -1.404 0.252
H 1.378 2.004 -0.098
H -0.888 -1.411 2.605
F 1.786 2.060 -2.643
H -2.618 -1.081 2.823
H 2.799 1.075 0.336
C 2.058 1.230 -0.453
C 2.746 1.662 -1.721
O 1.606 -0.906 -1.444
H -0.990 -0.844 -1.168
H -1.473 0.232 2.490
C -1.940 -0.983 0.798
C 1.310 -0.072 -0.622
H 3.307 0.841 -2.161
C -0.826 -0.688 -0.100
C -1.727 -0.803 2.267

Structure: C=C(C)/C=N/C(=O)CCF

20
C7H10FNO
H -2.166 -0.239 0.389
H 1.877 -0.506 0.211
C 1.224 1.500 -0.168
C 1.900 2.656 -0.103
H -1.164 -3.118 0.272
C 1.491 0.354 0.757
C 0.189 1.416 -1.209
F -0.845 -1.897 1.835
H 2.214 0.649 1.514
C -1.848 -1.126 -0.159
N -0.588 0.454 -1.506
H -2.641 -1.359 -0.874
H -2.607 -2.614 1.198
H 2.682 2.811 0.626
H 0.584 0.025 1.263
O 0.206 -1.680 -1.268
C -1.658 -2.290 0.775
C -0.602 -0.829 -0.972
H 0.067 2.324 -1.798
H 1.683 3.469 -0.783

Structure: C=C(C)/C=N\C(=O)CCF

25
C7H13NO4
N 0.660 1.126 -1.520
H 3.546 1.463 3.274
H 0.979 2.639 -0.146
H -1.727 -2.796 0.957
C 1.508 1.791 -0.571
C 1.940 0.876 0.559
H 3.730 0.004 2.260
H 1.083 0.418 -2.096
O -1.162 1.355 -0.171
H 2.399 2.167 -1.070
C -2.477 -0.542 -1.581
H -2.181 -1.098 1.132
O -1.154 -0.092 -1.922
C -2.416 -1.879 -0.873
O 2.588 1.564 1.503
H -2.953 0.215 -0.962
H -3.446 -2.220 -0.741
C -0.612 0.829 -1.109
H -0.661 -1.531 0.359
H 2.200 0.300 3.102
C -1.705 -1.822 0.472
H -3.003 -0.625 -2.529
H -1.926 -2.602 -1.528
C 3.045 0.771 2.607
O 1.745 -0.311 0.594

Structure: CCCOC(=O)NCC(=O)OC